Computed geometry of CN(C)[C@@H]1CCC[C@H](S)C1, C8H17NS (gas phase, Å, at the energy minimum):

Rotational constants (GHz): 1.874, 0.671, 0.516

27
CN(C)[C@@H]1CCC[C@H](S)C1 C8H17NS
C -1.7283 0.1207 1.4483
H -1.6604 2.1958 0.8748
H 0.3627 -2.6749 -2.6368
H 0.7784 0.9643 2.2046
C 0.6963 0.9633 0.0599
H -2.8121 0.1085 1.5672
H -1.7476 -1.4737 0.0213
C 0.3081 1.5531 1.4110
H 0.2949 1.5946 -0.7393
H -1.0776 -2.3384 -1.6933
H 2.4909 -1.4885 -0.9291
H 0.6238 -1.1090 0.6293
H 2.1363 -1.4174 -2.6648
C -1.3527 -0.4619 0.0905
N 0.4962 -0.9566 -1.4720
C 0.1580 -0.4561 -0.1358
H 0.3867 3.7847 0.6227
C 1.9331 -0.9430 -1.7071
C -1.1977 1.5380 1.6172
H -1.8149 0.1238 -0.7097
S 1.0256 3.2063 1.6475
H -1.4435 1.9382 2.6005
C 0.0074 -2.3126 -1.6746
H 2.3121 0.0731 -1.7569
H 0.3618 -3.0063 -0.8948
H -1.3182 -0.5131 2.2402
H 1.7804 0.9873 -0.0209